Computed proton affinities (isolated molecules, 298.15 K, machine-learned potential, ±0.4 kcal/mol)

CCC=CCC(=O)O:

ion formed,atom,proton affinity (kcal/mol)
CCC=CCC(O)=[OH+],O,198.1

CCC=CCC(C)=O:

ion formed,atom,proton affinity (kcal/mol)
CCC=CCC(C)=[OH+],O,204.1

CCC=CN:

ion formed,atom,proton affinity (kcal/mol)
CCC=C[NH3+],N,212.1

CCC=CN(C)C:

ion formed,atom,proton affinity (kcal/mol)
CCC=C[NH+](C)C,N,224.5

CCC=COC:

ion formed,atom,proton affinity (kcal/mol)
CCC=C[OH+]C,O,187.9